# Vibrations of CCOc1nonc1Cl, C4H5ClN2O2, calculated (gas phase, harmonic)

Vibrational wavenumbers, cm⁻¹: 70, 98, 114, 234, 242, 251, 352, 386, 486, 541, 594, 726, 772, 821, 883, 923, 946, 1036, 1073, 1147, 1188, 1212, 1310, 1398, 1428, 1458, 1495, 1509, 1525, 1537, 1628, 3057, 3058, 3105, 3139, 3147
Zero-point energy: 61.3 kcal/mol
Entropy at 298.15 K (vibrations below 60 cm^-1 counted as 60): 386.3 J/(mol K)
Rotational constants (GHz): 2.114, 0.990, 0.680